Bond dissociation enthalpy by substituent (computed, gas phase, 298.15 K, ±0.6 kcal/mol):

| substituent | molecule | product | bond dissociation enthalpy (kcal/mol) |
| --- | --- | --- | --- |
| dimethylamino | CC(=O)OCNc1cccc(N(C)C)c1 | CC(=O)OC[NH] + CN(C)c1c[c]ccc1 | 104.0 |
| tert-butyl | CC(=O)OCNc1cccc(C(C)(C)C)c1 | CC(=O)OC[NH] + CC(C)(C)c1c[c]ccc1 | 104.0 |
| bromo | CC(=O)OCNc1cccc(Br)c1 | CC(=O)OC[NH] + Brc1c[c]ccc1 | 104.5 |
| vinyl | C=Cc1cccc(NCOC(C)=O)c1 | C=Cc1c[c]ccc1 + CC(=O)OC[NH] | 104.4 |
| mercapto | CC(=O)OCNc1cccc(S)c1 | CC(=O)OC[NH] + Sc1c[c]ccc1 | 104.5 |

| substituent | molecule | product | bond dissociation enthalpy (kcal/mol) |
| --- | --- | --- | --- |
| phenyl | CCNS(=O)(=O)c1cccc(-c2ccccc2)c1 | CCNS(=O)(=O)c1[c]ccc(-c2ccccc2)c1 + [H] | 114.7 |
| methylthio | CCNS(=O)(=O)c1cccc(SC)c1 | CCNS(=O)(=O)c1[c]ccc(SC)c1 + [H] | 114.9 |
| acetoxy | CCNS(=O)(=O)c1cccc(OC(C)=O)c1 | CCNS(=O)(=O)c1[c]ccc(OC(C)=O)c1 + [H] | 115.0 |
| mercapto | CCNS(=O)(=O)c1cccc(S)c1 | CCNS(=O)(=O)c1[c]ccc(S)c1 + [H] | 114.9 |
| H | CCNS(=O)(=O)c1ccccc1 | CCNS(=O)(=O)c1[c]cccc1 + [H] | 114.2 |

| substituent | molecule | product | bond dissociation enthalpy (kcal/mol) |
| --- | --- | --- | --- |
| cyclopropyl | CC(=O)OC(=S)CC1CC1 | CC(=O)O[C]=S + [CH2]C1CC1 | 84.1 |
| hydroxymethyl | CC(=O)OC(=S)CCO | CC(=O)O[C]=S + [CH2]CO | 88.9 |
| propynyl | CC#CCC(=S)OC(C)=O | [CH2]C#CC + CC(=O)O[C]=S | 74.4 |
| methylsulfinyl | CC(=O)OC(=S)CS(C)=O | CC(=O)O[C]=S + [CH2]S(C)=O | 88.2 |
| mercapto | CC(=O)OC(=S)CS | CC(=O)O[C]=S + [CH2]S | 80.4 |